# Bonds broken and formed (computed, isolated molecules, 298.15 K, bond dissociation enthalpies in kJ/mol, from a machine-learned potential, ±2 kJ/mol)

COC(C=O)C=COC(F)(F)F + [H][H] -> CO + O=CCC=COC(F)(F)F
Broken: O-C in COC(C=O)C=COC(F)(F)F 265.6, H-H in [H][H] 435.4
Formed: O-H in CO 438.1, C-H in O=CCC=COC(F)(F)F 333.9
ΔH = 701.0 - 772.0 = -71.0 kJ/mol

COCC(C)(O)OC + Br -> CBr + COCC(O)OC
Broken: C-C in COCC(C)(O)OC 368.3, Br-H in Br 364.7
Formed: C-Br in CBr 293.5, C-H in COCC(O)OC 399.6
ΔH = 733.0 - 693.1 = 39.9 kJ/mol